Tautomers, calculated (gas phase, 298.15 K, machine-learned potential, ±1.7 kJ/mol)

tautomer A,tautomer B,ΔH (A to B) (kJ/mol),ΔG (A to B) (kJ/mol)
O=CC1CN(F)CCO1,OC=C1CN(F)CCO1,20.4,22.5
O=CC1CN(S)CCO1,OC=C1CN(S)CCO1,42.4,43.4